Conformers (calculated, isolated molecules, atoms numbered as in the SMILES, hydrogens last, ±0.4 kJ/mol)

CC(=O)O/N=C/C=C\C(=O)O

conformer  shape                                                                                           ΔE (kJ/mol)
1          C1-C2-O4-N5 -180°; C2-O4-N5-C6 179°; N5-C6-C7-C8 180°; C7-C8-C9-O10 1°; C8-C9-O11-H18 180°      0.0
2          C1-C2-O4-N5 0°; C2-O4-N5-C6 180°; N5-C6-C7-C8 180°; C7-C8-C9-O10 -1°; C8-C9-O11-H18 -180°       1.3
3          C1-C2-O4-N5 -179°; C2-O4-N5-C6 -180°; N5-C6-C7-C8 180°; C7-C8-C9-O10 -180°; C8-C9-O11-H18 180°  6.4
4          C1-C2-O4-N5 -1°; C2-O4-N5-C6 -180°; N5-C6-C7-C8 -180°; C7-C8-C9-O10 -180°; C8-C9-O11-H18 -180°  6.7

CC(=O)O/N=C\C=C/C(=O)O

conformer  shape                                                                                          ΔE (kJ/mol)
1          C1-C2-O4-N5 0°; C2-O4-N5-C6 -179°; N5-C6-C7-C8 -180°; C7-C8-C9-O10 0°; C8-C9-O11-H18 180°      0.0
2          C1-C2-O4-N5 -180°; C2-O4-N5-C6 -180°; N5-C6-C7-C8 180°; C7-C8-C9-O10 -1°; C8-C9-O11-H18 -180°  4.8
3          C1-C2-O4-N5 -1°; C2-O4-N5-C6 179°; N5-C6-C7-C8 179°; C7-C8-C9-O10 179°; C8-C9-O11-H18 -180°    6.6

CC(=O)O/N=C\C=C\C(=O)O

conformer  shape                                                                                          ΔE (kJ/mol)
1          C1-C2-O4-N5 0°; C2-O4-N5-C6 180°; N5-C6-C7-C8 180°; C7-C8-C9-O10 180°; C8-C9-O11-H18 180°      0.0
2          C1-C2-O4-N5 0°; C2-O4-N5-C6 180°; N5-C6-C7-C8 -180°; C7-C8-C9-O10 0°; C8-C9-O11-H18 180°       0.2
3          C1-C2-O4-N5 177°; C2-O4-N5-C6 178°; N5-C6-C7-C8 179°; C7-C8-C9-O10 0°; C8-C9-O11-H18 -180°     0.8
4          C1-C2-O4-N5 -180°; C2-O4-N5-C6 -180°; N5-C6-C7-C8 180°; C7-C8-C9-O10 180°; C8-C9-O11-H18 180°  2.1

CC(=O)O/N=C/C=C/[C@@H]1CO1

conformer  shape                                                                        ΔE (kJ/mol)
1          C1-C2-O4-N5 -1°; C2-O4-N5-C6 179°; N5-C6-C7-C8 -179°; C7-C8-C9-C10 -151°     0.0
2          C1-C2-O4-N5 -176°; C2-O4-N5-C6 -176°; N5-C6-C7-C8 -179°; C7-C8-C9-C10 -150°  0.7
3          C1-C2-O4-N5 1°; C2-O4-N5-C6 -179°; N5-C6-C7-C8 180°; C7-C8-C9-C10 68°        1.4
4          C1-C2-O4-N5 179°; C2-O4-N5-C6 -179°; N5-C6-C7-C8 179°; C7-C8-C9-C10 67°      3.5

CC(=O)O/N=C\C=C\[C@@H]1CO1

conformer  shape                                                                      ΔE (kJ/mol)
1          C1-C2-O4-N5 0°; C2-O4-N5-C6 179°; N5-C6-C7-C8 -179°; C7-C8-C9-C10 -149°    0.0
2          C1-C2-O4-N5 -1°; C2-O4-N5-C6 179°; N5-C6-C7-C8 179°; C7-C8-C9-C10 66°      3.3
3          C1-C2-O4-N5 179°; C2-O4-N5-C6 179°; N5-C6-C7-C8 -179°; C7-C8-C9-C10 -149°  3.7
4          C1-C2-O4-N5 180°; C2-O4-N5-C6 180°; N5-C6-C7-C8 180°; C7-C8-C9-C10 67°     5.1
5          C1-C2-O4-N5 -178°; C2-O4-N5-C6 -177°; N5-C6-C7-C8 177°; C7-C8-C9-C10 66°   5.2

CC(=O)O/N=C/C=C\CN

conformer  shape                                                                                           ΔE (kJ/mol)
1          C1-C2-O4-N5 0°; C2-O4-N5-C6 -179°; N5-C6-C7-C8 179°; C7-C8-C9-N10 123°; C8-C9-N10-H19 175°      0.0
2          C1-C2-O4-N5 0°; C2-O4-N5-C6 -180°; N5-C6-C7-C8 179°; C7-C8-C9-N10 119°; C8-C9-N10-H19 63°       1.0
3          C1-C2-O4-N5 180°; C2-O4-N5-C6 180°; N5-C6-C7-C8 -179°; C7-C8-C9-N10 -124°; C8-C9-N10-H19 67°    1.8
4          C1-C2-O4-N5 -178°; C2-O4-N5-C6 -177°; N5-C6-C7-C8 -180°; C7-C8-C9-N10 117°; C8-C9-N10-H19 -54°  2.1
5          C1-C2-O4-N5 -1°; C2-O4-N5-C6 179°; N5-C6-C7-C8 -179°; C7-C8-C9-N10 -40°; C8-C9-N10-H19 179°     4.0